## Conformers of O=C(/C=C/C(F)F)OCF, calculated (isolated molecules, atoms numbered as in the SMILES, hydrogens last, ±0.004 eV)

conformer	shape	relative energy (eV)
1	O1-C2-C3-C4 -2°; C3-C4-C5-F6 125°; O1-C2-O8-C9 -2°; C2-O8-C9-F10 -84°	0.000
2	O1-C2-C3-C4 176°; C3-C4-C5-F6 -127°; O1-C2-O8-C9 -4°; C2-O8-C9-F10 -84°	0.019
3	O1-C2-C3-C4 177°; C3-C4-C5-F6 125°; O1-C2-O8-C9 -4°; C2-O8-C9-F10 -84°	0.025
4	O1-C2-C3-C4 0°; C3-C4-C5-F6 -121°; O1-C2-O8-C9 0°; C2-O8-C9-F10 -179°	0.062
5	O1-C2-C3-C4 18°; C3-C4-C5-F6 -7°; O1-C2-O8-C9 -170°; C2-O8-C9-F10 -79°	0.276